Reaction enthalpies from bond strengths (computed, isolated molecules, 298.15 K, bond dissociation enthalpies in kJ/mol, from a machine-learned potential, ±2 kJ/mol):

C=CC(=C)COC=C[Si](C)(C)C + C → C[Si](C)(C)C + C=COCC(=C)C=C; broken Si-C in C=CC(=C)COC=C[Si](C)(C)C 442.2, C-H in C 438.0; formed Si-C in C[Si](C)(C)C 389.1, C-H in C=COCC(=C)C=C 472.3; ΔH 880.2 - 861.4 = 18.8 kJ/mol

C=CCC=COCC(=C)CCO + S → C=CCC=COCC(=C)S + CCO; broken C-C in C=CCC=COCC(=C)CCO 425.1, S-H in S 380.5; formed C-S in C=CCC=COCC(=C)S 361.9, C-H in CCO 426.3; ΔH 805.6 - 788.2 = 17.4 kJ/mol

C=COCC(=C)Br + N → NBr + C=CCOC=C; broken Br-C in C=COCC(=C)Br 335.1, N-H in N 448.6; formed Br-N in NBr 217.8, C-H in C=CCOC=C 457.8; ΔH 783.7 - 675.6 = 108.1 kJ/mol

C=COCC(=C)C(=O)OC + Br → C=COCBr + C=CC(=O)OC; broken C-C in C=COCC(=C)C(=O)OC 422.8, Br-H in Br 364.7; formed C-Br in C=COCBr 286.7, C-H in C=CC(=O)OC 469.6; ΔH 787.5 - 756.3 = 31.2 kJ/mol

C=COCC(=C)C(C)(C)C + [H][H] → C=C + C=C(CO)C(C)(C)C; broken C-O in C=COCC(=C)C(C)(C)C 422.0, H-H in [H][H] 435.4; formed C-H in C=C 462.1, O-H in C=C(CO)C(C)(C)C 440.7; ΔH 857.4 - 902.8 = -45.4 kJ/mol